Conformers, calculated (gas phase, atoms numbered as in the SMILES, hydrogens last, ±0.1 kcal/mol)

**O=C(CCc1ccccc1)OCF**

conformer	shape	energy above the lowest (kcal/mol)
1	O1-C2-C3-C4 26°; C2-C3-C4-C5 71°; C3-C4-C5-C6 82°; O1-C2-O11-C12 3°; C2-O11-C12-F13 84°	0.00
2	O1-C2-C3-C4 31°; C2-C3-C4-C5 69°; C3-C4-C5-C6 82°; O1-C2-O11-C12 3°; C2-O11-C12-F13 84°	0.02
3	O1-C2-C3-C4 -23°; C2-C3-C4-C5 -72°; C3-C4-C5-C6 95°; O1-C2-O11-C12 2°; C2-O11-C12-F13 85°	0.35
4	O1-C2-C3-C4 -1°; C2-C3-C4-C5 -179°; C3-C4-C5-C6 -91°; O1-C2-O11-C12 3°; C2-O11-C12-F13 83°	0.42
5	O1-C2-C3-C4 -121°; C2-C3-C4-C5 64°; C3-C4-C5-C6 90°; O1-C2-O11-C12 4°; C2-O11-C12-F13 87°	0.69

**NN(CC(=O)[C@@H]1CCCS1)C1CCCCC1**

conformer	shape	energy above the lowest (kcal/mol)
1	H17-N1-N2-C3 80°; N1-N2-C3-C4 69°; N2-C3-C4-O5 -156°; C3-C4-C6-C7 175°; N1-N2-C11-C12 70°; N2 on C11 equatorial	0.00
2	H17-N1-N2-C3 -84°; N1-N2-C3-C4 65°; N2-C3-C4-O5 -131°; C3-C4-C6-C7 -177°; N1-N2-C11-C12 175°; N2 on C11 equatorial	1.70
3	H17-N1-N2-C3 -40°; N1-N2-C3-C4 -70°; N2-C3-C4-O5 10°; C3-C4-C6-C7 -172°; N1-N2-C11-C12 67°; N2 on C11 equatorial; hydrogen bond N1-H···O5 2.29 Å	1.89
4	H17-N1-N2-C3 151°; N1-N2-C3-C4 60°; N2-C3-C4-O5 15°; C3-C4-C6-C7 81°; N1-N2-C11-C12 -170°; N2 on C11 axial	2.71
5	H17-N1-N2-C3 -45°; N1-N2-C3-C4 64°; N2-C3-C4-O5 1°; C3-C4-C6-C7 -165°; N1-N2-C11-C12 -172°; N2 on C11 axial	3.29